# Reaction enthalpies from bond strengths, calculated (gas phase, 298.15 K, bond dissociation enthalpies in kcal/mol, ±0.5 kcal/mol)

COC(=O)CSCN(C)C + Br -> COC(=O)CBr + CN(C)CS
Broken: C-S in COC(=O)CSCN(C)C 68.7, Br-H in Br 87.2
Formed: C-Br in COC(=O)CBr 62.8, S-H in CN(C)CS 87.1
ΔH = 155.9 - 149.9 = 6.0 kcal/mol